**Computed weakest bonds (gas phase, 298.15 K, from a machine-learned potential, ±2 kJ/mol)**

molecule: weakest bond; bond dissociation enthalpy (kJ/mol)
CC(CS(C)(=O)=O)O[N+](=O)[O-]: N-O; 172